# Calculated conformers of C[C@@H](CNC(=O)[C@@H]1CCCNC1)[C@@H]1Cc2ccc(Cl)cc2S[C@@H]1C (isolated molecules, atoms numbered as in the SMILES, hydrogens last, ±0.004 eV)

| conformer | shape | relative energy (eV) |
| --- | --- | --- |
| 1 | C1-C2-C3-N4 -156°; C2-C3-N4-C5 86°; C3-N4-C5-O6 0°; N4-C5-C7-C8 96°; C1-C2-C13-C14 -142°; C5 on C7 equatorial | 0.000 |
| 2 | C1-C2-C3-N4 65°; C2-C3-N4-C5 120°; C3-N4-C5-O6 0°; N4-C5-C7-C8 114°; C1-C2-C13-C14 -172°; C5 on C7 equatorial | 0.022 |
| 3 | C1-C2-C3-N4 -158°; C2-C3-N4-C5 70°; C3-N4-C5-O6 -175°; N4-C5-C7-C8 -121°; C1-C2-C13-C14 171°; C5 on C7 equatorial | 0.108 |
| 4 | C1-C2-C3-N4 -65°; C2-C3-N4-C5 -77°; C3-N4-C5-O6 -3°; N4-C5-C7-C8 -1°; C1-C2-C13-C14 86°; C5 on C7 equatorial | 0.127 |
| 5 | C1-C2-C3-N4 -72°; C2-C3-N4-C5 -82°; C3-N4-C5-O6 0°; N4-C5-C7-C8 -139°; C1-C2-C13-C14 163° | 0.190 |